## Proton affinities (calculated, gas phase, 298.15 K, from a machine-learned potential, ±2 kJ/mol)

### CCBOC(F)(F)F

ion formed: atom, proton affinity (kJ/mol)
- CCB[OH+]C(F)(F)F: O, 674.1

### COC(CCCO)(OC)C(C)(C)C

- COC(CCCO)([OH+]C)C(C)(C)C: O, 926.0